Tautomeric equilibria, computed (isolated molecules, 298.15 K, ±0.02 eV)

tautomer A: tautomer B; ΔH (A to B) (eV); ΔG (A to B) (eV); B at equilibrium (%)
CC(C)C1=C(O)OC1: CC(C)C1COC1=O; -1.439; -1.397; >99
C=C(O)OC(C)[Si](C)(C)C: CC(=O)OC(C)[Si](C)(C)C; -1.152; -1.181; >99
C=C(O)Nc1ccc2cc(CN)oc2c1: CC(=O)Nc1ccc2cc(CN)oc2c1; -1.059; -1.082; >99
CC(O)=Nc1ccc2cc(CN)oc2c1: CC(=O)Nc1ccc2cc(CN)oc2c1; -0.465; -0.485; >99